Calculated proton affinities of OC(O)(CCl)C(F)F (isolated molecules, 298.15 K, machine-learned potential, ±0.5 kcal/mol)

| ion formed | atom | proton affinity (kcal/mol) |
| --- | --- | --- |
| OC([OH2+])(CCl)C(F)F | O | 177.9 |